Computed positions (Å), molecules relaxed and distorted. Atoms in the order of the SMILES, hydrogens last

O=C(O)[C@@H](N[N+](=O)[O-])C1CC1

2.183 eV higher:
atom x y z
O1 2.150 -1.146 -0.497
C2 1.164 -0.693 -1.060
O3 0.961 -0.371 -2.214
C4 -0.097 -0.423 -0.113
N5 -0.139 -1.203 1.054
N6 -0.078 -2.675 0.811
O7 -0.505 -2.875 -0.319
O8 0.238 -3.374 1.656
C9 0.033 1.095 0.394
C10 -1.219 1.769 0.780
C11 -0.551 2.183 -0.427
H12 1.792 -0.509 -2.812
H13 -0.931 -0.473 -0.707
H14 0.606 -1.011 1.832
H15 0.857 1.311 0.982
H16 -1.279 2.487 1.634
H17 -2.063 1.361 0.661
H18 -0.117 3.101 -0.420
H19 -1.039 1.915 -1.445

Relaxed:
atom x y z
O1 2.179 -1.149 -0.538
C2 1.159 -0.666 -0.951
O3 0.969 -0.275 -2.218
C4 -0.056 -0.370 -0.086
N5 -0.116 -1.262 1.057
N6 -0.096 -2.618 0.753
O7 -0.484 -2.938 -0.357
O8 0.257 -3.361 1.647
C9 0.018 1.046 0.418
C10 -1.255 1.737 0.810
C11 -0.536 2.142 -0.444
H12 1.789 -0.464 -2.693
H13 -0.955 -0.506 -0.683
H14 0.586 -1.107 1.769
H15 0.907 1.275 0.993
H16 -1.222 2.405 1.656
H17 -2.169 1.172 0.708
H18 -0.011 3.085 -0.447
H19 -0.965 1.856 -1.392

C=CCN(C)/C=C\c1ccc([N+](=O)[O-])cc1

11.172 eV higher:
atom x y z
C1 0.761 3.395 1.729
C2 0.779 2.326 1.087
C3 0.291 0.912 1.526
N4 1.076 0.138 1.963
C5 1.792 0.213 2.929
C6 0.744 -1.335 1.825
C7 -0.226 -1.871 0.760
C8 -0.331 -1.344 -0.510
C9 -1.569 -1.978 -1.132
C10 -2.022 -1.510 -2.468
C11 -1.065 -0.797 -3.063
N12 -1.526 -0.299 -4.365
O13 -2.464 -0.915 -4.966
O14 -0.844 0.412 -5.045
C15 -0.084 -0.267 -2.551
C16 0.224 -0.473 -1.124
H17 0.204 3.504 2.488
H18 1.110 4.212 1.137
H19 1.273 2.168 0.129
H20 -0.655 0.607 0.920
H21 -0.467 1.365 2.553
H22 2.450 1.197 2.708
H23 1.333 0.305 3.953
H24 2.816 -0.476 3.084
H25 0.876 -1.870 2.688
H26 -0.454 -2.897 1.118
H27 -2.141 -2.780 -0.648
H28 -2.784 -1.983 -2.900
H29 0.417 0.641 -3.006
H30 1.175 -0.010 -0.573

Relaxed:
atom x y z
C1 0.667 3.452 1.584
C2 0.741 2.253 1.010
C3 0.088 1.026 1.564
N4 1.063 -0.034 1.836
C5 1.895 0.268 2.990
C6 0.598 -1.344 1.807
C7 -0.120 -1.966 0.848
C8 -0.484 -1.495 -0.486
C9 -1.586 -2.066 -1.138
C10 -1.943 -1.684 -2.421
C11 -1.174 -0.728 -3.065
N12 -1.541 -0.317 -4.421
O13 -2.515 -0.851 -4.933
O14 -0.853 0.538 -4.962
C15 -0.061 -0.155 -2.466
C16 0.276 -0.540 -1.179
H17 0.127 3.594 2.510
H18 1.133 4.319 1.140
H19 1.294 2.127 0.085
H20 -0.643 0.645 0.855
H21 -0.449 1.280 2.487
H22 2.350 1.246 2.857
H23 1.313 0.279 3.920
H24 2.687 -0.472 3.074
H25 0.867 -1.933 2.678
H26 -0.443 -2.970 1.092
H27 -2.172 -2.816 -0.624
H28 -2.796 -2.112 -2.924
H29 0.523 0.570 -3.010
H30 1.150 -0.119 -0.704

CS(=O)(=O)CCCCl

Relaxed:
atom x y z
C1 0.810 2.309 -0.940
S2 -0.182 0.849 -0.940
O3 -0.149 0.286 -2.260
O4 -1.447 1.173 -0.341
C5 0.699 -0.249 0.144
C6 -0.021 -1.590 0.255
C7 -1.201 -1.580 1.207
Cl8 -0.661 -1.272 2.888
H9 1.796 2.075 -1.332
H10 0.300 3.009 -1.598
H11 0.861 2.709 0.069
H12 1.687 -0.374 -0.299
H13 0.793 0.236 1.114
H14 -0.374 -1.895 -0.733
H15 0.698 -2.338 0.587
H16 -1.692 -2.548 1.219
H17 -1.916 -0.802 0.963

1.629 eV higher:
atom x y z
C1 0.772 2.295 -0.907
S2 -0.189 0.782 -0.956
O3 -0.120 0.333 -2.261
O4 -1.528 1.263 -0.346
C5 0.651 -0.229 0.069
C6 -0.007 -1.615 0.203
C7 -1.291 -1.550 1.179
Cl8 -0.681 -1.270 2.903
H9 1.772 2.036 -1.363
H10 0.334 2.975 -1.567
H11 0.897 2.776 0.096
H12 1.741 -0.400 -0.257
H13 0.758 0.273 1.114
H14 -0.346 -1.883 -0.677
H15 0.641 -2.360 0.653
H16 -1.638 -2.654 1.193
H17 -2.013 -0.873 0.882

CC(C)/C=C/[C@@H](C=O)P(C)C

Relaxed:
atom x y z
C1 -0.735 -1.449 2.572
C2 0.293 -0.346 2.309
C3 1.671 -0.942 2.067
C4 -0.187 0.533 1.189
C5 0.468 0.799 0.057
C6 -0.079 1.653 -1.032
C7 0.945 2.549 -1.670
O8 2.138 2.358 -1.627
P9 -0.837 0.713 -2.486
C10 0.409 -0.618 -2.685
C11 -2.145 -0.210 -1.597
H12 -0.447 -2.050 3.434
H13 -1.723 -1.032 2.763
H14 -0.808 -2.110 1.707
H15 0.341 0.276 3.209
H16 1.976 -1.540 2.926
H17 2.422 -0.170 1.908
H18 1.662 -1.594 1.193
H19 -1.168 0.978 1.338
H20 1.453 0.388 -0.119
H21 -0.905 2.279 -0.679
H22 0.530 3.395 -2.245
H23 0.106 -1.252 -3.518
H24 1.375 -0.178 -2.930
H25 0.509 -1.231 -1.789
H26 -1.759 -0.705 -0.705
H27 -2.555 -0.958 -2.274
H28 -2.952 0.467 -1.316

1.510 eV higher:
atom x y z
C1 -0.730 -1.449 2.562
C2 0.287 -0.229 2.267
C3 1.650 -0.913 2.089
C4 -0.205 0.516 1.217
C5 0.467 0.803 0.029
C6 -0.099 1.583 -1.089
C7 0.994 2.501 -1.717
O8 2.099 2.325 -1.661
P9 -0.843 0.684 -2.583
C10 0.457 -0.625 -2.707
C11 -2.178 -0.249 -1.614
H12 -0.454 -2.071 3.433
H13 -1.753 -1.050 2.775
H14 -0.772 -2.080 1.668
H15 0.374 0.287 3.147
H16 2.017 -1.559 2.984
H17 2.461 -0.154 1.904
H18 1.701 -1.592 1.225
H19 -1.152 1.014 1.325
H20 1.485 0.395 -0.119
H21 -0.907 2.282 -0.672
H22 0.471 3.432 -2.307
H23 0.069 -1.213 -3.567
H24 1.401 -0.142 -2.996
H25 0.535 -1.257 -1.794
H26 -1.764 -0.679 -0.701
H27 -2.556 -0.933 -2.333
H28 -2.976 0.438 -1.341

C=C[C@@H](CCl)O/C=C/[C@@H]1CO1

6.611 eV higher:
atom x y z
C1 0.436 2.076 -1.561
C2 -0.150 1.923 -0.429
C3 0.527 1.198 0.865
C4 0.611 2.303 1.867
Cl5 1.559 3.503 1.457
O6 -0.226 0.116 1.458
C7 -0.449 -0.878 0.866
C8 0.256 -1.435 -0.309
C9 0.195 -2.718 -0.720
C10 -1.280 -3.221 -1.352
O11 -0.583 -3.448 0.009
H12 -0.057 2.545 -2.332
H13 1.500 2.006 -1.697
H14 -1.385 1.919 -0.202
H15 1.498 0.799 0.687
H16 0.867 1.892 2.937
H17 -0.461 2.869 2.235
H18 -0.960 -1.892 1.548
H19 0.852 -0.803 -0.664
H20 1.034 -3.076 -1.002
H21 -1.156 -4.059 -1.963
H22 -2.013 -2.451 -1.507

Relaxed:
atom x y z
C1 0.359 2.107 -1.509
C2 -0.267 1.859 -0.363
C3 0.406 1.311 0.856
C4 0.561 2.354 1.953
Cl5 1.720 3.611 1.469
O6 -0.388 0.300 1.472
C7 -0.412 -0.925 0.887
C8 0.226 -1.322 -0.216
C9 0.090 -2.712 -0.709
C10 -1.135 -3.191 -1.358
O11 -0.820 -3.558 -0.010
H12 -0.158 2.544 -2.350
H13 1.413 1.890 -1.630
H14 -1.321 2.084 -0.245
H15 1.393 0.910 0.606
H16 0.941 1.884 2.854
H17 -0.389 2.837 2.163
H18 -1.036 -1.607 1.445
H19 0.849 -0.659 -0.798
H20 1.016 -3.206 -0.986
H21 -1.087 -4.003 -2.072
H22 -1.965 -2.504 -1.456

C=CO[C@@H](F)/C=C/C(C)(C)C

Relaxed:
atom x y z
C1 0.746 -3.868 -2.551
C2 0.269 -3.834 -1.309
O3 -0.295 -2.770 -0.661
C4 -0.163 -1.525 -1.261
F5 -1.000 -1.470 -2.367
C6 -0.569 -0.483 -0.285
C7 0.226 0.544 0.012
C8 -0.065 1.667 0.968
C9 -1.441 1.539 1.609
C10 1.012 1.657 2.058
C11 0.019 2.985 0.194
H12 0.690 -3.031 -3.230
H13 1.185 -4.787 -2.899
H14 0.283 -4.695 -0.658
H15 0.854 -1.386 -1.633
H16 -1.546 -0.612 0.159
H17 1.196 0.600 -0.478
H18 -1.609 2.374 2.290
H19 -1.528 0.615 2.180
H20 -2.230 1.554 0.855
H21 0.857 2.488 2.748
H22 2.007 1.757 1.626
H23 0.978 0.728 2.627
H24 -0.734 3.022 -0.594
H25 1.001 3.105 -0.267
H26 -0.143 3.829 0.867

3.732 eV higher:
atom x y z
C1 0.759 -3.903 -2.668
C2 0.271 -3.851 -1.385
O3 -0.258 -2.824 -0.613
C4 -0.239 -1.645 -1.297
F5 -0.957 -1.412 -2.316
C6 -0.608 -0.472 -0.361
C7 0.162 0.641 -0.118
C8 -0.117 1.580 0.913
C9 -1.462 1.548 1.665
C10 1.125 1.673 2.100
C11 0.027 3.081 0.192
H12 0.763 -3.015 -3.185
H13 1.164 -4.810 -2.902
H14 0.346 -4.563 -0.665
H15 0.809 -1.272 -1.648
H16 -1.664 -0.596 0.153
H17 1.212 0.606 -0.468
H18 -1.615 2.206 2.390
H19 -1.624 0.719 2.235
H20 -2.366 1.577 0.849
H21 0.861 2.457 2.722
H22 1.998 1.760 1.632
H23 1.006 0.723 2.705
H24 -0.737 3.087 -0.633
H25 1.005 3.007 -0.159
H26 -0.068 3.821 0.864